**Tautomeric equilibria (computed, gas phase, 298.15 K, ±2 kJ/mol)**

tautomer A: tautomer B | ΔH (A to B) (kJ/mol) | ΔG (A to B) (kJ/mol)
CC1CCCC(=CO)O1: CC1CCCC(C=O)O1 | -20 | -22
CCC1CCCC(=C(O)O)O1: CCC1CCCC(C(=O)O)O1 | -100 | -96
CCC1CCCC(=CO)O1: CCC1CCCC(C=O)O1 | -20 | -22
CCC1CCCC(N=C(C)O)O1: CCC1CCCC(NC(C)=O)O1 | -42 | -47
C=C(O)NC1CCCC(CC)O1: CCC1CCCC(NC(C)=O)O1 | -99 | -103
C=C(O)OC1CCCC(CC)O1: CCC1CCCC(OC(C)=O)O1 | -107 | -110
CCC1CCCC(=[N+]([O-])O)O1: CCC1CCCC([N+](=O)[O-])O1 | -59 | -57